# Effects of one substituent (calculated, gas phase, 298.15 K, ±0.02 eV)

## Bond dissociation enthalpy

substituent	molecule	product	bond dissociation enthalpy (eV)
dimethylamino	CN(C)CNC(=O)c1cccc(F)c1	CN(C)CN[C]=O + Fc1c[c]ccc1	4.354
isopropyl	CC(C)CNC(=O)c1cccc(F)c1	CC(C)CN[C]=O + Fc1c[c]ccc1	4.381
benzyl	O=C(NCCc1ccccc1)c1cccc(F)c1	O=[C]NCCc1ccccc1 + Fc1c[c]ccc1	4.414
vinyl	C=CCNC(=O)c1cccc(F)c1	C=CCN[C]=O + Fc1c[c]ccc1	4.377
chloro	O=C(NCCl)c1cccc(F)c1	O=[C]NCCl + Fc1c[c]ccc1	4.414
amino	NCNC(=O)c1cccc(F)c1	NCN[C]=O + Fc1c[c]ccc1	4.375
ethyl	CCCNC(=O)c1cccc(F)c1	CCCN[C]=O + Fc1c[c]ccc1	4.375
carbamoyl	NC(=O)CNC(=O)c1cccc(F)c1	NC(=O)CN[C]=O + Fc1c[c]ccc1	4.420
acetamido	CC(=O)NCNC(=O)c1cccc(F)c1	CC(=O)NCN[C]=O + Fc1c[c]ccc1	4.437
aminomethyl	NCCNC(=O)c1cccc(F)c1	NCCN[C]=O + Fc1c[c]ccc1	4.388
fluoro	O=C(NCF)c1cccc(F)c1	O=[C]NCF + Fc1c[c]ccc1	4.386
methoxycarbonyl	COC(=O)CNC(=O)c1cccc(F)c1	COC(=O)CN[C]=O + Fc1c[c]ccc1	4.421
trifluoromethyl	O=C(NCC(F)(F)F)c1cccc(F)c1	O=[C]NCC(F)(F)F + Fc1c[c]ccc1	4.422
methoxy	COCNC(=O)c1cccc(F)c1	COCN[C]=O + Fc1c[c]ccc1	4.365
methyl	CCNC(=O)c1cccc(F)c1	CCN[C]=O + Fc1c[c]ccc1	4.376
cyano	N#CCNC(=O)c1cccc(F)c1	N#CCN[C]=O + Fc1c[c]ccc1	4.429
hydroxymethyl	O=C(NCCO)c1cccc(F)c1	O=[C]NCCO + Fc1c[c]ccc1	4.404
carboxy	O=C(O)CNC(=O)c1cccc(F)c1	O=[C]NCC(=O)O + Fc1c[c]ccc1	4.421
bromo	O=C(NCBr)c1cccc(F)c1	O=[C]NCBr + Fc1c[c]ccc1	4.426
methylthio	CSCNC(=O)c1cccc(F)c1	CSCN[C]=O + Fc1c[c]ccc1	4.381

substituent	molecule	product	bond dissociation enthalpy (eV)
4-aminophenyl	COC(CN)Cc1ccc(N)cc1	CO[CH]CN + [CH2]c1ccc(N)cc1	3.181
isopropenyl	C=C(C)CC(CN)OC	[CH2]C(=C)C + CO[CH]CN	3.134
vinyl	C=CCC(CN)OC	[CH2]C=C + CO[CH]CN	3.089
H	COC(C)CN	CO[CH]CN + [CH3]	3.759
dimethylamino	COC(CN)CN(C)C	CO[CH]CN + [CH2]N(C)C	3.318
methylthio	COC(CN)CSC	CO[CH]CN + [CH2]SC	3.397
carboxy	COC(CN)CC(=O)O	CO[CH]CN + [CH2]C(=O)O	3.608

## Deprotonation enthalpy

substituent	molecule	product	deprotonation enthalpy (eV)
phenoxy	C=CCC(=O)Oc1ccccc1	C=C[CH-]C(=O)Oc1ccccc1	15.072
propargyl	C#CCC(=O)CC=C	C#CCC(=O)[CH-]C=C	15.069
benzyl	C=CCC(=O)Cc1ccccc1	C=C[CH-]C(=O)Cc1ccccc1	15.101
ethyl	C=CCC(=O)CC	C=C[CH-]C(=O)CC	15.290
H	C=CCC=O	C=C[CH-]C=O	15.127
ethynyl	C#CC(=O)CC=C	C#CC(=O)[CH-]C=C	14.913
bromo	C=CCC(=O)Br	C=C[CH-]C(=O)Br	14.489
methylthio	C=CCC(=O)SC	C=C[CH-]C(=O)SC	15.088
2-hydroxyethyl	C=CCC(=O)CCO	C=C[CH-]C(=O)CCO	15.223
methoxymethyl	C=CCC(=O)COC	C=C[CH-]C(=O)COC	15.160